**Calculated conformers (isolated molecules, atoms numbered as in the SMILES, hydrogens last, from a machine-learned potential, ±0.4 kJ/mol)**

**O=C(CCCl)NCOc1ccccc1**

conformer: shape, relative energy (kJ/mol)
1: O1-C2-C3-C4 46°; C2-C3-C4-Cl5 67°; O1-C2-N6-C7 -3°; C2-N6-C7-O8 -122°; N6-C7-O8-C9 73°, 0.00
2: O1-C2-C3-C4 53°; C2-C3-C4-Cl5 69°; O1-C2-N6-C7 0°; C2-N6-C7-O8 122°; N6-C7-O8-C9 -74°, 0.15
3: O1-C2-C3-C4 47°; C2-C3-C4-Cl5 -177°; O1-C2-N6-C7 -4°; C2-N6-C7-O8 -120°; N6-C7-O8-C9 72°, 2.79
4: O1-C2-C3-C4 -74°; C2-C3-C4-Cl5 -66°; O1-C2-N6-C7 14°; C2-N6-C7-O8 81°; N6-C7-O8-C9 67°, 6.71

**C#CC1CCN(O)CC1**

1: C5-N6-O7-H16 121°; C2 on C3 equatorial; O7 on N6 equatorial, 0.00
2: C5-N6-O7-H16 -121°; C2 on C3 axial; O7 on N6 axial, 4.31
3: C5-N6-O7-H16 121°; C2 on C3 equatorial; O7 on N6 axial, 5.69
4: C5-N6-O7-H16 -116°, 28.08

**NCNS(=O)(=O)CC(=O)O**

1: H11-N1-C2-N3 -62°; N1-C2-N3-S4 -74°; C2-N3-S4-O5 18°; N3-S4-C7-C8 -60°; S4-C7-C8-O9 138°; hydrogen bond O10-H···O6 1.88 Å, 0.00
2: H11-N1-C2-N3 -167°; N1-C2-N3-S4 -162°; C2-N3-S4-O5 -178°; N3-S4-C7-C8 -62°; S4-C7-C8-O9 62°, 3.27
3: H11-N1-C2-N3 -56°; N1-C2-N3-S4 145°; C2-N3-S4-O5 -179°; N3-S4-C7-C8 71°; S4-C7-C8-O9 122°, 5.67
4: H11-N1-C2-N3 162°; N1-C2-N3-S4 159°; C2-N3-S4-O5 -174°; N3-S4-C7-C8 -62°; S4-C7-C8-O9 132°; hydrogen bond O10-H···O6 1.87 Å, 7.39
5: H11-N1-C2-N3 164°; N1-C2-N3-S4 174°; C2-N3-S4-O5 24°; N3-S4-C7-C8 -57°; S4-C7-C8-O9 136°; hydrogen bond O10-H···O6 1.88 Å, 8.98

**CP(C)(=O)C[C@@H](O)CBr**

1: C1-P2-C5-C6 84°; P2-C5-C6-O7 66°; C5-C6-O7-H19 -52°; C5-C6-C8-Br9 68°; hydrogen bond O7-H···O4 1.89 Å, 0.00
2: C1-P2-C5-C6 -99°; P2-C5-C6-O7 -61°; C5-C6-O7-H19 54°; C5-C6-C8-Br9 60°; hydrogen bond O7-H···O4 1.90 Å, 0.29
3: C1-P2-C5-C6 85°; P2-C5-C6-O7 65°; C5-C6-O7-H19 -51°; C5-C6-C8-Br9 -56°; hydrogen bond O7-H···O4 1.89 Å, 6.70
4: C1-P2-C5-C6 -167°; P2-C5-C6-O7 66°; C5-C6-O7-H19 -53°; C5-C6-C8-Br9 172°; hydrogen bond O7-H···O4 1.91 Å, 9.88
5: C1-P2-C5-C6 -74°; P2-C5-C6-O7 165°; C5-C6-O7-H19 174°; C5-C6-C8-Br9 180°, 11.69